## Isomers of C10H12N2O2 (calculated, isolated molecules, 298.15 K, ±0.01 eV)

| isomer | enthalpy above the lowest of these (eV) |
| --- | --- |
| C[C@]1(C(N)=O)Cc2cccnc2[C@H]1O | 0.045 |
| C[C@]1(C(N)=O)Cc2cccnc2[C@@H]1O | 0.000 |